Geometry, computed (gas phase, Å, at the energy minimum):

24
C9H12N2O
C 1.00 1.19 2.44
C 0.23 0.56 -0.20
H -1.90 -3.17 -2.05
N -1.10 -1.98 -0.68
H -1.98 -0.91 -3.44
C -0.25 1.56 1.96
H -0.42 -1.69 -3.67
H 0.64 0.16 -2.26
O -1.92 -2.91 -2.98
H -0.78 -1.58 0.20
N 1.36 1.44 3.76
H -0.94 2.10 2.60
H 2.16 -0.36 -0.35
C -0.63 1.25 0.66
C -0.21 0.17 -1.58
C -0.87 -1.19 -1.65
H 0.89 2.23 4.18
H -0.91 0.90 -1.98
C 1.48 0.18 0.29
C -1.30 -1.66 -3.02
H 2.35 1.48 3.93
H -1.61 1.55 0.30
H 2.84 0.19 1.95
C 1.86 0.49 1.59

Structure: N=C(CO)Cc1ccc(N)cc1

29
C11H11N3O3S
H -3.56 1.44 -2.91
C 3.51 -0.80 4.22
S 2.08 0.93 2.54
N 1.85 -1.61 2.58
H -1.83 -1.02 -2.40
H -3.17 -0.64 -1.35
H 4.15 -2.78 3.79
C 0.30 2.23 0.47
H 4.56 -2.18 5.43
C -1.62 0.76 -1.25
C 0.99 0.11 1.50
H -4.05 -0.14 -3.51
C 3.80 -2.20 4.65
H -0.76 -0.95 -0.12
N 0.56 3.36 0.55
C -3.18 0.46 -3.23
H -2.05 -0.36 -4.86
C -2.28 0.62 -4.44
O 4.04 0.19 4.69
C -0.73 0.12 -0.24
N 0.98 -1.19 1.63
C -2.46 -0.20 -2.06
C 2.49 -0.62 3.14
H -1.18 2.00 -3.63
O -1.66 1.96 -1.38
H -2.80 1.20 -5.21
C 0.13 0.81 0.53
O -1.02 1.19 -4.13
H 2.89 -2.68 5.00

Structure: CC(=O)c1nnc(/C(C#N)=C/C(=O)CCCO)s1